## Calculated electron affinities of radicals (gas phase, 298.15 K, ±2 kJ/mol)

| radical | anion | electron affinity (kJ/mol) |
| --- | --- | --- |
| CC[N]S(=O)(=O)CC(=O)O | CC[N-]S(=O)(=O)CC(=O)O | 356.8 |
| CCNS(=O)(=O)[CH]C(=O)O | CCNS(=O)(=O)[CH-]C(=O)O | 312.8 |
| CCNS(=O)(=O)CC([O])=O | CCNS(=O)(=O)CC(=O)[O-] | 426.3 |
| O=S(=O)(C1=CN=N[N]1)c1ccnn1COC1CCCS1 | O=S(=O)(c1cnn[n-]1)c1ccnn1COC1CCCS1 | 428.0 |
| CCC=NC[N]C(C)=O | CCC=NC[N-]C(C)=O | 267.1 |
| [CH2]C(=O)NCN=CCC | [CH2-]C(=O)NCN=CCC | 163.7 |
| CC(C)CN(C)C(=O)[CH]C(C)(C)C | CC(C)CN(C)C(=O)[CH-]C(C)(C)C | 156.8 |
| [CH2]C(=O)OCN=C=N | [CH2-]C(=O)OCN=C=N | 206.5 |